Computed positions (Å), a relaxed molecule. Atoms in the order of the SMILES, hydrogens last

CCCc1cccc(CC(C)=O)c1

atom x y z
C1 2.484 0.113 -1.540
C2 3.132 -0.088 -0.179
C3 2.314 -0.999 0.742
C4 0.968 -0.419 1.080
C5 0.866 0.645 1.981
C6 -0.367 1.215 2.265
C7 -1.519 0.732 1.650
C8 -1.441 -0.327 0.753
C9 -2.662 -0.848 0.038
C10 -2.615 -0.514 -1.445
C11 -2.563 0.947 -1.810
O12 -2.600 -1.386 -2.285
C13 -0.194 -0.892 0.479
H14 3.098 0.749 -2.176
H15 2.347 -0.841 -2.051
H16 1.504 0.581 -1.444
H17 3.271 0.879 0.310
H18 4.126 -0.521 -0.305
H19 2.180 -1.970 0.261
H20 2.874 -1.172 1.664
H21 1.759 1.024 2.463
H22 -0.435 2.033 2.968
H23 -2.480 1.177 1.873
H24 -2.739 -1.930 0.125
H25 -3.558 -0.397 0.466
H26 -2.696 1.062 -2.881
H27 -3.326 1.506 -1.269
H28 -1.597 1.357 -1.513
H29 -0.130 -1.715 -0.224